# Calculated electron affinities of radicals (gas phase, 298.15 K, machine-learned potential, ±0.5 kcal/mol)

radical                     anion                        electron affinity (kcal/mol)
NC(=O)[CH]NC(=O)NCC1CC1     NC(=O)[CH-]NC(=O)NCC1CC1     37.8
N#C[CH]NC(=O)NCCN           N#C[CH-]NC(=O)NCCN           38.0
N#C[CH]NC(=O)NCC1CC1        N#C[CH-]NC(=O)NCC1CC1        42.6
NC(=O)[CH]NC(=O)NCC(F)(F)F  NC(=O)[CH-]NC(=O)NCC(F)(F)F  43.1
NC(=O)[CH]NC(=O)NCCl        NC(=O)[CH-]NC(=O)NCCl        43.3
N#C[CH]NC(=O)NCCc1ccccc1    N#C[CH-]NC(=O)NCCc1ccccc1    46.8
N#CCNC(=O)N[CH]C(N)=O       N#CCNC(=O)N[CH-]C(N)=O       47.5
N#C[CH]NC(=O)NCF            N#C[CH-]NC(=O)NCF            48.9
N#C[CH]NC(=O)NCC(N)=O       N#C[CH-]NC(=O)NCC(N)=O       50.4
NC(=O)CNC(=O)[N]CC1CC1      NC(=O)CNC(=O)[N-]CC1CC1      67.6
NC(=O)C[N]C(=O)NCC1CC1      NC(=O)C[N-]C(=O)NCC1CC1      68.0
N#CCNC(=O)[N]CC1CC1         N#CCNC(=O)[N-]CC1CC1         69.2
N#CCNC(=O)[N]CCc1ccccc1     N#CCNC(=O)[N-]CCc1ccccc1     70.2
N#CCNC(=O)[N]CCN            N#CCNC(=O)[N-]CCN            70.7
N#CC[N]C(=O)NCC1CC1         N#CC[N-]C(=O)NCC1CC1         70.9
N#CC[N]C(=O)NCCc1ccccc1     N#CC[N-]C(=O)NCCc1ccccc1     73.5
N#CC[N]C(=O)NCCN            N#CC[N-]C(=O)NCCN            74.0
NC(=O)C[N]C(=O)NCC(F)(F)F   NC(=O)C[N-]C(=O)NCC(F)(F)F   75.8
N#CCNC(=O)[N]CF             N#CCNC(=O)[N-]CF             76.1
[NH]C(=O)CNC(=O)NCC1CC1     [NH-]C(=O)CNC(=O)NCC1CC1     77.1
NC(=O)CNC(=O)[N]CC(F)(F)F   NC(=O)CNC(=O)[N-]CC(F)(F)F   78.6
NC(=O)C[N]C(=O)NCCl         NC(=O)C[N-]C(=O)NCCl         79.0
N#CC[N]C(=O)NCF             N#CC[N-]C(=O)NCF             79.1
N#CCNC(=O)[N]CC(N)=O        N#CCNC(=O)[N-]CC(N)=O        79.3
[NH]C(=O)CNC(=O)NCC(F)(F)F  [NH-]C(=O)CNC(=O)NCC(F)(F)F  81.2
N#CC[N]C(=O)NCC(N)=O        N#CC[N-]C(=O)NCC(N)=O        81.9
N#CCNC(=O)NCC([NH])=O       N#CCNC(=O)NCC([NH-])=O       83.9
[NH]C(=O)CNC(=O)NCCl        [NH-]C(=O)CNC(=O)NCCl        87.4